Geometry, calculated (gas phase, Å, at the energy minimum)

27
C8H15NO3
H -0.9788 -0.5942 -3.6870
O -2.3167 0.2233 -2.3465
C 2.2790 0.9974 2.2520
C 1.2681 -1.2354 1.8814
H -3.2764 -1.0772 -3.6390
H 0.6445 0.9133 4.4782
H 2.4419 1.1239 1.1839
C 0.8113 -0.0558 4.0105
O 0.6698 -0.4411 -0.0832
C 1.0629 0.1076 2.5169
C 0.2589 -0.7728 -1.3441
H 1.6721 -0.5182 4.4962
H 2.1280 1.9789 2.7004
H -1.1800 1.1706 -3.7836
C 0.0126 0.4930 -2.1279
H 0.1926 0.5659 2.0466
H 0.9326 0.7152 -2.6720
H -3.5734 0.6512 -3.9376
H -0.1854 1.3212 -1.4510
H -4.2950 -0.1428 -2.5209
O 0.1424 -1.8844 -1.7613
C -3.4187 -0.1042 -3.1608
C -1.1288 0.3165 -3.0988
H 3.1778 0.5609 2.6889
N 1.0936 -1.5746 0.6640
H 1.6257 -2.0584 2.4927
H -0.0609 -0.6797 4.2019
SMILES: COCCC(=O)O/N=C\C(C)C

21
C6H9F2NO3
H -0.4063 4.2380 -1.8450
N -0.6788 2.0410 -0.7414
C -0.6773 -0.9966 1.2396
C 2.3042 -2.9827 0.6364
O -1.0201 0.7655 -0.2739
O 0.7608 0.9371 1.1344
O 1.1245 -2.2491 0.3981
H 0.1189 -2.7906 2.1170
C 0.4812 -1.8955 1.5996
F -0.9815 3.5618 -3.6360
C -1.2281 3.7005 -2.3101
H 2.7362 -3.2237 -0.3300
H 3.0205 -2.3947 1.2165
H -1.2846 -0.7955 2.1239
C -0.1810 0.3314 0.7309
H -1.3110 -1.4700 0.4935
H 2.0889 -3.9098 1.1762
H 1.1734 -1.3663 2.2620
H -2.2292 1.7133 -2.0941
C -1.4455 2.3547 -1.7045
F -2.3652 4.4313 -2.1931
SMILES: COCCC(=O)O/N=C/C(F)F

21
C6H9F2NO3
H -0.8766 -3.5876 2.0152
H -1.5016 1.2938 -0.3938
H 2.8563 1.2053 -1.6114
C 0.2570 1.4756 -1.6185
C -0.7651 -1.4840 2.7448
H 0.1307 2.5448 -1.8183
H -0.1902 -0.6283 2.4024
H 3.0020 1.5476 0.1269
N -1.0701 -2.3550 0.4526
C -0.8849 -0.6395 -1.0912
H 0.6812 1.0025 -2.5104
O -1.1618 -0.9670 0.2139
F -1.9862 -1.0555 3.1485
C 2.4129 1.7371 -0.7651
F -0.1485 -2.0287 3.8223
H 2.4183 2.8097 -0.9794
C -1.0778 0.8413 -1.2864
C -0.9162 -2.5537 1.7003
H -1.7644 0.9764 -2.1212
O -0.5191 -1.4118 -1.9216
O 1.1042 1.2771 -0.5096
SMILES: COCCC(=O)O/N=C\C(F)F

26
C7H14NO3P
H 3.0811 0.0885 -2.5103
C -1.2699 0.1306 -0.7491
O -2.8902 -1.2904 1.2380
H -3.3950 -1.4512 -0.7555
H 4.6907 -0.0543 -1.7916
H -2.5888 1.1656 0.5872
C 4.2276 1.4743 0.8342
C -3.4501 -0.7347 0.0701
H 4.0104 2.3141 1.4931
H 1.3569 2.4433 0.4118
C 3.6363 0.1145 -1.5755
H -4.5014 -0.4760 0.2388
C 1.7262 1.7014 -0.2964
P 3.4661 1.7674 -0.8139
O -0.3808 1.0761 -0.3231
C -3.4671 -2.5381 1.5456
H -3.3032 -3.2553 0.7365
O -0.9972 -0.8208 -1.4170
C -2.6531 0.5013 -0.2713
H 5.3084 1.4179 0.7114
H -3.1386 1.0443 -1.0842
H -4.5437 -2.4433 1.7195
H -2.9901 -2.9021 2.4506
N 0.9364 0.8466 -0.8171
H 3.8699 0.5530 1.2928
H 3.2591 -0.6725 -0.9248
SMILES: COCCC(=O)O/N=C/P(C)C